Calculated positions (Å), molecules relaxed and distorted. Atoms in the order of the SMILES, hydrogens last

**COC/C(COc1ccccc1)=N/O**

Relaxed:
atom x y z
C1 3.434 1.239 1.212
O2 2.807 0.949 -0.017
C3 1.469 1.396 -0.026
C4 0.825 0.869 -1.267
C5 0.822 -0.623 -1.478
O6 0.524 -1.307 -0.272
C7 -0.755 -1.212 0.195
C8 -1.792 -0.567 -0.474
C9 -3.061 -0.544 0.105
C10 -3.300 -1.146 1.330
C11 -2.253 -1.787 1.990
C12 -0.987 -1.821 1.429
N13 0.342 1.740 -2.067
O14 -0.263 1.148 -3.188
H15 2.922 0.740 2.039
H16 3.448 2.316 1.404
H17 4.454 0.873 1.147
H18 1.410 2.486 -0.022
H19 0.938 1.009 0.853
H20 1.830 -0.938 -1.739
H21 0.140 -0.908 -2.275
H22 -1.636 -0.088 -1.430
H23 -3.864 -0.042 -0.417
H24 -4.287 -1.120 1.769
H25 -2.423 -2.262 2.946
H26 -0.162 -2.313 1.924
H27 -0.580 1.914 -3.670

137.6 kJ/mol higher:
atom x y z
C1 3.461 1.278 1.235
O2 2.769 1.006 -0.077
C3 1.473 1.417 -0.020
C4 0.809 0.884 -1.277
C5 0.832 -0.655 -1.566
O6 0.535 -1.293 -0.233
C7 -0.758 -1.147 0.206
C8 -1.804 -0.611 -0.538
C9 -3.075 -0.477 0.105
C10 -3.321 -1.190 1.271
C11 -2.274 -1.748 2.001
C12 -0.965 -1.765 1.405
N13 0.362 1.694 -2.060
O14 -0.266 1.153 -3.184
H15 2.904 0.782 2.006
H16 3.468 2.312 1.413
H17 4.400 0.889 1.147
H18 1.376 2.538 -0.014
H19 0.953 1.068 0.800
H20 1.881 -0.892 -1.677
H21 0.117 -0.975 -2.233
H22 -1.656 -0.048 -1.462
H23 -3.857 -0.108 -0.393
H24 -4.257 -1.165 1.736
H25 -2.398 -2.283 2.914
H26 -0.198 -2.307 1.937
H27 -0.564 1.987 -3.653

**OCCC[C@H](O)CCl**

24.0 kJ/mol higher:
atom x y z
O1 0.933 -0.088 1.983
C2 1.566 -0.884 0.998
C3 0.655 -1.344 -0.177
C4 0.288 -0.310 -1.164
C5 -0.608 0.856 -0.720
O6 0.184 1.805 0.049
C7 -1.833 0.417 0.043
Cl8 -2.864 1.806 0.421
H9 0.725 0.751 1.484
H10 2.389 -0.365 0.594
H11 1.921 -1.766 1.538
H12 -0.200 -1.777 0.222
H13 1.172 -2.131 -0.701
H14 -0.227 -0.750 -1.991
H15 1.190 0.158 -1.592
H16 -0.935 1.402 -1.632
H17 -0.421 2.506 0.285
H18 -1.516 -0.027 0.995
H19 -2.443 -0.297 -0.549

Relaxed:
atom x y z
O1 0.916 -0.088 1.939
C2 1.572 -0.888 0.974
C3 0.663 -1.343 -0.157
C4 0.278 -0.275 -1.184
C5 -0.608 0.881 -0.735
O6 0.172 1.788 0.040
C7 -1.820 0.413 0.046
Cl8 -2.872 1.812 0.422
H9 0.726 0.756 1.510
H10 2.441 -0.363 0.562
H11 1.939 -1.763 1.509
H12 -0.226 -1.805 0.276
H13 1.185 -2.134 -0.702
H14 -0.241 -0.765 -2.010
H15 1.183 0.168 -1.605
H16 -0.959 1.401 -1.631
H17 -0.404 2.519 0.291
H18 -1.530 -0.027 0.995
H19 -2.415 -0.286 -0.535

**CC(=O)C[C@H]1NC(=O)[C@H]1CCO**

Relaxed:
atom x y z
C1 -1.903 -3.360 0.580
C2 -0.684 -2.525 0.861
O3 0.323 -2.995 1.347
C4 -0.765 -1.057 0.493
C5 0.458 -0.294 0.946
N6 1.692 -0.681 0.264
C7 1.946 0.543 -0.267
O8 2.836 0.970 -0.967
C9 0.685 1.142 0.378
C10 -0.343 1.792 -0.529
C11 0.174 3.081 -1.161
O12 1.102 2.860 -2.195
H13 -1.701 -4.401 0.811
H14 -2.195 -3.257 -0.464
H15 -2.737 -3.003 1.185
H16 -0.880 -0.996 -0.593
H17 -1.673 -0.631 0.925
H18 0.551 -0.346 2.031
H19 2.221 -1.537 0.297
H20 0.973 1.837 1.169
H21 -1.237 2.022 0.058
H22 -0.640 1.119 -1.334
H23 0.593 3.728 -0.381
H24 -0.660 3.615 -1.614
H25 1.862 2.374 -1.842

97.5 kJ/mol higher:
atom x y z
C1 -1.943 -3.151 0.534
C2 -0.684 -2.525 0.861
O3 0.323 -2.995 1.347
C4 -0.765 -1.057 0.493
C5 0.458 -0.294 0.946
N6 1.692 -0.681 0.264
C7 1.946 0.543 -0.267
O8 2.836 0.970 -0.967
C9 0.685 1.142 0.378
C10 -0.343 1.792 -0.529
C11 0.174 3.081 -1.161
O12 1.102 2.860 -2.195
H13 -1.701 -4.401 0.811
H14 -2.195 -3.257 -0.464
H15 -2.737 -3.003 1.185
H16 -0.880 -0.996 -0.593
H17 -1.673 -0.631 0.925
H18 0.551 -0.346 2.031
H19 2.221 -1.537 0.297
H20 0.973 1.837 1.169
H21 -1.237 2.022 0.058
H22 -0.640 1.119 -1.334
H23 0.593 3.728 -0.381
H24 -0.660 3.615 -1.614
H25 1.862 2.374 -1.842

**COC(=O)C[C@H](S)CO**

523.0 kJ/mol higher:
atom x y z
C1 -2.480 -0.402 -2.253
O2 -1.945 0.399 -1.271
C3 -0.852 -0.108 -0.643
O4 -0.178 -1.046 -0.957
C5 -0.118 1.188 0.123
C6 1.210 0.768 1.017
S7 2.540 0.556 -0.221
C8 1.031 -0.504 1.806
O9 2.228 -0.688 2.670
H10 -1.912 -0.700 -2.927
H11 -3.391 -0.216 -2.536
H12 -2.695 -1.385 -1.596
H13 -0.838 1.431 0.930
H14 -0.018 2.189 -0.567
H15 1.396 1.836 1.458
H16 1.890 -0.624 -0.816
H17 0.747 -1.296 1.400
H18 0.092 -0.115 2.822
H19 3.063 -0.742 1.964

Relaxed:
atom x y z
C1 -2.460 -0.597 -2.152
O2 -1.868 0.372 -1.276
C3 -0.694 0.002 -0.748
O4 -0.171 -1.060 -0.980
C5 -0.157 1.090 0.147
C6 1.137 0.763 0.879
S7 2.561 0.523 -0.230
C8 0.999 -0.391 1.866
O9 2.148 -0.532 2.672
H10 -1.804 -0.790 -2.996
H11 -3.392 -0.157 -2.483
H12 -2.639 -1.527 -1.618
H13 -0.942 1.328 0.869
H14 -0.027 1.978 -0.471
H15 1.422 1.646 1.453
H16 2.048 -0.530 -0.878
H17 0.771 -1.313 1.327
H18 0.174 -0.176 2.548
H19 2.895 -0.630 2.072